Interaction energies, calculated (isolated molecules, molecules kept rigid in the shapes that they have in contact, zero with the same shapes far apart, from a machine-learned potential, ±0.4 kJ/mol)

O=C(Br)CF and CC(N)=O, C···O

distance (Å)  interaction energy (kJ/mol)
2.50          -22
2.70          -34
2.90          -37
3.10          -35
3.30          -31
3.60          -25
3.90          -19
4.40          -13
4.90          -9
5.90          -4
6.90          -2
8.90          -1

[NH4+] and Oc1ccccn1, H···N

distance (Å)  interaction energy (kJ/mol)
1.17          -98
1.37          -156
1.57          -169
1.77          -162
1.97          -147
2.27          -123
2.57          -101
3.07          -74
3.57          -56
4.57          -34
5.57          -23
7.57          -13

C[NH3+] and CNC(C)=O, H···O

distance (Å)  interaction energy (kJ/mol)
1.14          -73
1.34          -132
1.54          -144
1.74          -138
1.94          -125
2.24          -103
2.54          -85
3.04          -63
3.54          -48
4.54          -31
5.54          -22
7.54          -12